Electron affinities of radicals (calculated, gas phase, 298.15 K, ±0.4 kcal/mol)

radical: anion | electron affinity (kcal/mol)
CO[CH]S(C)=O: CO[CH-]S(C)=O | 32.1
[CH2]S(=O)COC: [CH2-]S(=O)COC | 44.0
CP(C)CO[CH]C=O: CP(C)CO[CH-]C=O | 40.0